Reaction enthalpies from bond strengths, calculated (gas phase, 298.15 K, bond dissociation enthalpies in kcal/mol, from a machine-learned potential, ±0.4 kcal/mol)

OC(Cl)c1cccs1 + N (ammonia) -> NC(O)Cl + c1ccsc1 (thiophene): ΔH 2.5 kcal/mol
  broken: C-C in OC(Cl)c1cccs1 103.3, N-H in N (ammonia) 107.2
  formed: C-N in NC(O)Cl 90.1, C-H in c1ccsc1 (thiophene) 117.9

OC([SiH3])Cl + CCl (chloromethane) -> C[SiH2]C(O)Cl + Cl (hydrogen chloride): ΔH -18.5 kcal/mol
  broken: Si-H in OC([SiH3])Cl 92.5, C-Cl in CCl (chloromethane) 83.6
  formed: Si-C in C[SiH2]C(O)Cl 91.6, H-Cl in Cl (hydrogen chloride) 103.0